# Reaction thermochemistry (computed, isolated molecules, 298.15 K, ±0.8 kcal/mol)

reaction,heat of reaction (kcal/mol),ΔG (kcal/mol),log10 K
CC(C)(C)c1ccc(S(C)(=O)=O)nn1 + ClCl → CC(C)(C)c1ccc(S(=O)(=O)CCl)nn1 + Cl,-23.0,-22.1,16.2
O=C1OC([N+](=O)[O-])CC1C1CC1 + ClCl → O=C1OC(Cl)([N+](=O)[O-])CC1C1CC1 + Cl,-24.1,-23.3,17.1
CCCC(=O)c1cccc(S(C)(=O)=O)c1 + C → CC + CCC(=O)c1cccc(S(C)(=O)=O)c1,2.6,1.7,-1.3